## Enthalpies of homolysis, calculated (isolated molecules, 298.15 K, some bonds left out, machine-learned potential, ±0.019 eV)

### [N-]=[N+]=NCCS

| bond | radicals formed | enthalpy of homolysis (eV) |
| --- | --- | --- |
| C-N | [N]=[N+]=[N-] + [CH2]CS | 3.100 |
| C-C | [CH2]N=[N+]=[N-] + [CH2]S | 3.270 |
| C-S | [CH2]CN=[N+]=[N-] + [SH] (sulfanyl radical) | 3.281 |
| S-H | [N-]=[N+]=NCC[S] + [H] (hydrogen atom) | 3.805 |
| C-H | [N-]=[N+]=N[CH]CS + [H] (hydrogen atom) | 3.910 |
| C-H | [N-]=[N+]=NC[CH]S + [H] (hydrogen atom) | 4.064 |

### C=CCC(C)OO

| bond | radicals formed | enthalpy of homolysis (eV) |
| --- | --- | --- |
| O-O | C=CCC(C)[O] + [OH] (hydroxyl radical) | 1.975 |
| C-O | C=CC[CH]C + [O]O | 3.119 |
| O-H | C=CCC(C)O[O] + [H] (hydrogen atom) | 3.682 |
| C-H | C=C[CH]C(C)OO + [H] (hydrogen atom) | 3.772 |
| C-C | [CH]=C (vinyl radical) + [CH2]C(C)OO | 4.402 |
| C-H | [CH2]C(CC=C)OO + [H] (hydrogen atom) | 4.477 |
| C-H | C=[C]CC(C)OO + [H] (hydrogen atom) | 4.674 |
| C-H | [CH]=CCC(C)OO + [H] (hydrogen atom) | 4.818 |

### CC#CC(C)OO

| bond | radicals formed | enthalpy of homolysis (eV) |
| --- | --- | --- |
| O-O | CC#CC(C)[O] + [OH] (hydroxyl radical) | 2.027 |
| C-O | CC#C[CH]C + [O]O | 2.558 |
| O-H | CC#CC(C)O[O] + [H] (hydrogen atom) | 3.747 |
| C-H | [CH2]C#CC(C)OO + [H] (hydrogen atom) | 3.962 |
| C-H | [CH2]C(C#CC)OO + [H] (hydrogen atom) | 4.495 |
| C-C | [CH3] (methyl radical) + [C]#CC(C)OO | 5.464 |

### CC(=O)C(C)OO

| bond | radicals formed | enthalpy of homolysis (eV) |
| --- | --- | --- |
| O-O | CC(=O)C(C)[O] + [OH] (hydroxyl radical) | 1.912 |
| C-O | C[CH]C(C)=O + [O]O | 2.718 |
| C-C | [CH3] (methyl radical) + CC([C]=O)OO | 3.689 |
| O-H | CC(=O)C(C)O[O] + [H] (hydrogen atom) | 3.792 |
| C-H | [CH2]C(=O)C(C)OO + [H] (hydrogen atom) | 4.210 |
| C-H | [CH2]C(OO)C(C)=O + [H] (hydrogen atom) | 4.451 |